Calculated reaction enthalpies from bond strengths (isolated molecules, 298.15 K, bond dissociation enthalpies in kJ/mol, from a machine-learned potential, ±2 kJ/mol):

CPc1ccc(F)cc1 + hydrogen sulfide (S) → Fc1ccc(S)cc1 + methylphosphine (CP)
Broken: C-P in CPc1ccc(F)cc1 356, S-H in hydrogen sulfide (S) 380
Formed: C-S in Fc1ccc(S)cc1 367, P-H in methylphosphine (CP) 339
ΔH = 736 - 706 = 30 kJ/mol

NC1CCC(Br)C1 + hydrogen ([H][H]) → ammonia (N) + bromocyclopentane (BrC1CCCC1)
Broken: N-C in NC1CCC(Br)C1 349, H-H in hydrogen ([H][H]) 435
Formed: N-H in ammonia (N) 449, C-H in bromocyclopentane (BrC1CCCC1) 405
ΔH = 784 - 854 = -70 kJ/mol